**Bonds broken and formed, calculated (isolated molecules, 298.15 K, bond dissociation enthalpies in kJ/mol, ±2 kJ/mol)**

FCCc1cccc(Br)c1 + hydrogen peroxide, OO -> OC(CF)c1cccc(Br)c1 + water, O; broken C-H in FCCc1cccc(Br)c1 376.2, O-O in hydrogen peroxide, OO 209.5; formed C-O in OC(CF)c1cccc(Br)c1 359.1, H-O in water, O 496.4; ΔH 585.7 - 855.5 = -269.8 kJ/mol

Fc1cccc(CCCc2ccccc2)c1 + hydrogen fluoride, F -> fluorine, FF + c1ccc(CCCc2ccccc2)cc1; broken F-C in Fc1cccc(CCCc2ccccc2)c1 529.5, F-H in hydrogen fluoride, F 570.3; formed F-F in fluorine, FF 160.4, C-H in c1ccc(CCCc2ccccc2)cc1 470.1; ΔH 1099.8 - 630.5 = 469.3 kJ/mol